**Bond dissociation enthalpy by substituent, computed (gas phase, 298.15 K, machine-learned potential, ±0.03 eV)**

substituent	molecule	product	bond dissociation enthalpy (eV)
phenyl	CS(=O)(=O)Oc1cccc(Cc2ccccc2)c1	CS(=O)(=O)Oc1cc[c]c(Cc2ccccc2)c1 + [H]	4.918
nitro	CS(=O)(=O)Oc1cccc(C[N+](=O)[O-])c1	CS(=O)(=O)Oc1cc[c]c(C[N+](=O)[O-])c1 + [H]	4.948
ethynyl	C#CCc1cccc(OS(C)(=O)=O)c1	C#CCc1[c]ccc(OS(C)(=O)=O)c1 + [H]	4.917
methoxycarbonyl	COC(=O)Cc1cccc(OS(C)(=O)=O)c1	COC(=O)Cc1[c]ccc(OS(C)(=O)=O)c1 + [H]	4.921
H	Cc1cccc(OS(C)(=O)=O)c1	Cc1[c]ccc(OS(C)(=O)=O)c1 + [H]	4.916
dimethylamino	CN(C)Cc1cccc(OS(C)(=O)=O)c1	CN(C)Cc1[c]ccc(OS(C)(=O)=O)c1 + [H]	4.921
isopropyl	CC(C)Cc1cccc(OS(C)(=O)=O)c1	CC(C)Cc1[c]ccc(OS(C)(=O)=O)c1 + [H]	4.917
methyl	CCc1cccc(OS(C)(=O)=O)c1	CCc1[c]ccc(OS(C)(=O)=O)c1 + [H]	4.916